Proton affinities (computed, isolated molecules, 298.15 K, ±1.8 kJ/mol)

Cc1c[nH]c(N)n1

ion formed: atom | proton affinity (kJ/mol)
Cc1c[nH]c(N)[nH+]1: N | 980
Cc1c[nH]c([NH3+])n1: N | 849

Cc1c[nH]cn1

Cc1c[nH]c[nH+]1: N | 960

Cc1nc(C=O)c[nH]1

Cc1[nH]cc(C=O)[nH+]1: N | 940
Cc1nc(C=[OH+])c[nH]1: O | 890

Cc1nc(Cl)c[nH]1

Cc1[nH]cc(Cl)[nH+]1: N | 937

Cc1nc(F)c[nH]1

Cc1[nH]cc(F)[nH+]1: N | 923

Cc1nc(O)c[nH]1

Cc1[nH]cc(O)[nH+]1: N | 950
Cc1nc([OH2+])c[nH]1: O | 758